## Geometry (calculated, isolated molecules, Å, at the energy minimum)

13
C3H5NO3Si
H -2.799 0.669 0.420
Si -1.351 0.860 0.275
H 0.604 -0.892 3.421
O 2.451 -0.446 -1.612
C 0.092 -0.434 2.609
O 1.361 1.193 -0.687
C -0.491 0.100 1.690
H -1.033 2.284 0.169
H 0.186 -1.194 -2.252
O -0.944 0.018 -1.091
N 1.441 0.087 -1.191
H 0.314 -1.500 -0.489
C 0.172 -0.745 -1.264
SMILES: C#C[SiH2]OC[N+](=O)[O-]

26
C8H16OSi
C -2.220 2.547 0.507
H -0.131 1.340 2.424
H -0.736 -2.598 -0.902
H -2.899 2.726 -0.313
O 0.682 0.168 0.291
H 2.943 -3.143 -1.117
C -0.737 2.702 0.227
H 1.757 -1.022 -1.676
H -1.662 4.687 0.642
H 0.786 -2.018 -2.785
C -1.486 3.714 1.075
H 1.791 2.180 1.200
Si 0.450 1.584 1.080
H 1.494 -4.072 -1.542
C -0.406 -0.681 -0.050
C 1.150 -1.921 -1.765
H -1.046 -0.179 -0.782
H -0.495 3.040 -0.773
H 0.758 -3.617 0.807
C 0.115 -1.976 -0.619
H -2.527 1.766 1.188
H -1.297 3.720 2.140
C 1.856 -3.135 -1.122
C 1.135 -2.796 0.202
H -1.011 -0.885 0.842
H 1.738 -2.132 0.819
SMILES: C1CC(CO[SiH2]C2CC2)C1

19
C5H12OSi
C -1.157 -0.464 -0.670
C -0.718 0.867 -1.210
H 1.516 -1.887 -0.295
H 0.081 0.069 -2.990
H 2.348 -1.858 2.667
H 0.806 -2.710 2.532
H -0.907 -1.255 -1.382
H -0.685 2.979 -0.830
H 0.187 1.906 -2.808
H -2.237 -0.468 -0.519
C -0.117 0.952 -2.398
H 0.862 -1.089 3.227
H -2.054 2.123 -0.103
O -0.578 -0.748 0.599
H -0.457 1.968 0.604
H 1.781 0.283 0.674
C 1.285 -1.735 2.458
Si 1.036 -0.991 0.783
C -0.991 2.057 -0.342
SMILES: C=C(C)CO[SiH2]C

19
C5H10F2OSi
Si 1.041 0.090 1.774
H -1.482 -1.226 1.207
H -0.811 -2.447 0.114
H 0.651 1.968 0.032
H 0.950 -0.565 -1.654
H -0.213 -1.688 -2.334
F 2.448 1.177 -0.275
H -2.156 1.084 -1.521
H 2.268 -0.242 2.505
C -1.955 0.427 -0.685
C -0.098 -0.680 -1.932
F 1.989 2.558 1.384
C 1.470 1.545 0.614
C -0.988 -0.493 -0.742
H -0.040 0.568 2.659
O 0.576 -1.240 0.952
C -0.741 -1.405 0.424
H -2.576 0.533 0.194
H -0.332 0.036 -2.716
SMILES: C=C(C)CO[SiH2]C(F)F

22
C6H14OSi
H -0.844 -3.043 0.218
H -0.140 1.848 1.272
H 0.334 -2.208 2.269
C -0.222 1.105 -1.417
C 2.101 0.665 -0.716
H 2.228 0.014 -1.571
O -1.369 0.615 -0.733
H 0.475 3.198 0.341
H 1.589 2.238 1.327
H 2.954 0.802 -0.064
H 0.017 -0.545 1.794
H -1.788 -1.502 -2.087
C 0.941 1.280 -0.483
Si -1.737 -0.986 -0.698
C -0.361 -1.565 1.731
H -0.500 2.070 -1.846
C 0.712 2.189 0.685
H 0.056 0.440 -2.241
H -3.072 -1.055 -0.076
H -1.316 -1.597 2.255
H 0.454 -1.963 -0.234
C -0.514 -2.001 0.272
SMILES: C=C(C)CO[SiH2]CC

23
C6H14O2Si
O -0.031 0.190 0.348
H -1.722 -0.330 2.181
H 1.836 -1.128 2.492
H 0.518 -1.701 3.505
H 1.193 -3.500 1.984
C 0.938 0.710 -2.178
H -0.416 -2.960 1.521
C -0.194 1.296 -1.794
H -2.004 1.786 -2.840
H 1.322 0.859 -3.178
H -0.525 2.300 -3.658
H -0.791 2.093 0.082
H 0.754 -1.651 -0.077
O 1.164 -2.447 0.279
Si -0.291 -0.013 1.963
C -0.770 1.119 -0.421
C 0.637 -2.659 1.574
C 0.788 -1.433 2.478
H 0.018 1.238 2.689
C -1.002 2.189 -2.687
H 1.504 0.080 -1.508
H -1.809 0.781 -0.509
H -1.118 3.181 -2.247
SMILES: C=C(C)CO[SiH2]CCO